Calculated positions (Å) and forces (meV/Å, ±9), distorted molecules. Atoms in the order of the SMILES, hydrogens last

**C=Cc1ccc(C(C)(C)C)cc1**

Energy above the relaxed shape: 5111 meV

C1: at (-1.684, 4.369, -0.616); force (-1252, 2066, -1103)
C2: at (-1.070, 3.678, 0.395); force (-3003, 1251, -2235)
C3: at (-0.853, 2.251, 0.191); force (2613, 2026, 3311)
C4: at (-0.944, 1.577, -1.004); force (2001, -4800, 3480)
C5: at (-0.475, 0.176, -0.937); force (-414, 3710, 310)
C6: at (0.227, -0.317, 0.184); force (-1533, -2745, -3404)
C7: at (0.687, -1.874, 0.037); force (-1674, 3083, 2185)
C8: at (1.328, -2.402, 1.321); force (6693, 4306, -9313)
C9: at (-0.531, -2.663, -0.149); force (-803, -5114, -781)
C10: at (1.527, -1.941, -1.123); force (5678, -3455, -1131)
C11: at (0.296, 0.446, 1.282); force (2471, -876, 3643)
C12: at (-0.148, 1.772, 1.365); force (-1027, -4359, -4449)
H13: at (-2.063, 5.480, -0.483); force (1026, -2364, -106)
H14: at (-1.989, 3.978, -1.710); force (1087, 575, 2824)
H15: at (-1.075, 4.128, 1.407); force (492, -410, -819)
H16: at (-1.337, 1.938, -1.869); force (-1136, 1047, -2113)
H17: at (-0.663, -0.329, -1.841); force (181, -1109, -723)
H18: at (0.814, -2.238, 2.025); force (-7575, 863, 9742)
H19: at (1.765, -3.255, 1.111); force (1421, -4583, -320)
H20: at (2.168, -1.715, 1.527); force (215, -201, -177)
H21: at (-1.110, -2.599, -1.045); force (-227, 1088, -796)
H22: at (-0.188, -3.872, -0.374); force (-739, 2923, 1220)
H23: at (-1.249, -2.644, 0.673); force (331, -70, 122)
H24: at (1.127, -1.693, -2.101); force (-281, -174, 131)
H25: at (2.550, -1.392, -1.012); force (-1883, -641, -73)
H26: at (1.961, -3.194, -1.112); force (-1302, 3403, -618)
H27: at (0.910, -0.156, 2.115); force (-1487, 2196, -1219)
H28: at (0.118, 2.218, 2.227); force (123, 2364, 2411)

Bond to hydrogen, length, relaxed length, force on H away from its neighbour:
C1–H13 1.181 1.080 -2564
C1–H14 1.201 1.081 -3035
C2–H15 1.108 1.084 -917
C4–H16 1.016 1.080 2609
C5–H17 1.052 1.082 1121
C8–H18 0.887 1.090 12282
C8–H19 0.981 1.091 4686
C8–H20 1.105 1.091 5
C9–H21 1.069 1.090 855
C9–H22 1.277 1.090 -3182
C9–H23 1.092 1.091 -127
C10–H24 1.085 1.090 -54
C10–H25 1.166 1.089 -1960
C10–H26 1.326 1.092 -3647
C11–H27 1.197 1.079 -2715
C12–H28 1.006 1.084 3145

**CO[C@@H]1N[C@H]1N**

Energy above the relaxed shape: 560 meV

C1: at (1.304, 1.429, 1.368); force (7, -12, -57)
O2: at (0.470, 0.283, 1.327); force (-58, -106, 5)
C3: at (0.277, -0.153, 0.036); force (80, -217, -274)
N4: at (-0.610, 0.661, -0.794); force (13, 49, 114)
C5: at (-1.038, -0.674, -0.337); force (-1013, -441, -1133)
N6: at (-1.190, -1.717, -1.376); force (8907, -115, 5369)
H7: at (0.861, 2.240, 0.790); force (0, 13, -2)
H8: at (1.390, 1.720, 2.409); force (0, -1, 20)
H9: at (2.298, 1.201, 0.971); force (-10, 4, 7)
H10: at (1.154, -0.576, -0.445); force (51, 16, -17)
H11: at (-0.317, 0.576, -1.762); force (-1, -18, 3)
H12: at (-1.816, -0.623, 0.415); force (58, 45, 46)
H13: at (-1.998, -1.760, -1.748); force (-7218, -399, -2905)
H14: at (-0.895, -2.613, -0.904); force (-818, 1182, -1176)

Bond to hydrogen, length, relaxed length, force on H away from its neighbour:
C1–H7 1.090 1.090 11
C1–H8 1.084 1.084 19
C1–H9 1.094 1.094 -12
C3–H10 1.086 1.086 42
N4–H11 1.015 1.015 -2
C5–H12 1.083 1.083 -8
N6–H13 0.891 1.011 7782
N6–H14 1.055 1.011 -1759

**N#Cc1ccc(CN(C=O)CS)cc1**

Energy above the relaxed shape: 449 meV

N1: at (-0.003, -0.341, -5.660); force (10, 104, -695)
C2: at (-0.054, -0.386, -4.510); force (110, -258, 907)
C3: at (-0.111, -0.495, -3.076); force (238, 299, 289)
C4: at (1.047, -0.344, -2.291); force (-745, 76, -232)
C5: at (0.932, -0.394, -0.883); force (1970, 236, -2528)
C6: at (-0.268, -0.638, -0.319); force (-585, 100, 2215)
C7: at (-0.353, -0.742, 1.204); force (449, 651, -224)
N8: at (0.501, 0.255, 1.893); force (-1892, -397, -1538)
C9: at (1.320, -0.150, 2.844); force (2065, 3086, 3723)
O10: at (1.839, 0.675, 3.681); force (-1269, -2532, -2327)
C11: at (0.063, 1.648, 1.838); force (-103, -929, -1145)
S12: at (-1.325, 2.066, 2.871); force (-129, -73, 828)
C13: at (-1.400, -0.755, -1.092); force (-2054, -626, 1235)
C14: at (-1.350, -0.685, -2.449); force (-301, -254, -1442)
H15: at (1.972, -0.160, -2.831); force (9, -42, 463)
H16: at (1.843, -0.236, -0.336); force (6, -55, 473)
H17: at (-1.387, -0.611, 1.522); force (-21, -11, 109)
H18: at (-0.001, -1.715, 1.532); force (-85, -182, -11)
H19: at (1.510, -1.214, 2.911); force (89, -326, -136)
H20: at (0.893, 2.257, 2.063); force (880, 641, 340)
H21: at (-0.248, 1.852, 0.802); force (56, -67, 331)
H22: at (-0.639, 1.934, 4.035); force (-257, 69, -382)
H23: at (-2.385, -0.953, -0.589); force (1089, 294, -551)
H24: at (-2.253, -0.828, -3.054); force (471, 198, 296)

Bond to hydrogen, length, relaxed length, force on H away from its neighbour:
C4–H15 1.087 1.080 -230
C5–H16 1.074 1.081 238
C7–H17 1.090 1.093 50
C7–H18 1.085 1.091 132
C9–H19 1.083 1.100 328
C11–H20 1.054 1.084 1136
C11–H21 1.101 1.087 -340
S12–H22 1.358 1.338 -464
C13–H23 1.124 1.081 -1253
C14–H24 1.096 1.079 -577

**O=C(Cc1ccc(Cl)cc1)OC(=O)CC(F)(F)F**

Energy above the relaxed shape: 537 meV

O1: at (3.216, -1.705, 1.029); force (8, 0, -1)
C2: at (2.354, -0.989, 0.636); force (-30, -8, 25)
C3: at (2.159, -0.537, -0.793); force (17, 45, -2)
C4: at (0.725, -0.637, -1.245); force (-6, -16, 11)
C5: at (-0.029, 0.502, -1.512); force (-4, 16, -8)
C6: at (-1.365, 0.402, -1.889); force (-27, -12, -5)
C7: at (-1.945, -0.853, -1.999); force (20, 21, 9)
Cl8: at (-3.606, -0.989, -2.459); force (-1, -2, -4)
C9: at (-1.210, -2.006, -1.745); force (11, 10, -2)
C10: at (0.121, -1.889, -1.369); force (-14, -17, -5)
O11: at (1.342, -0.614, 1.536); force (26, 3, -37)
C12: at (0.880, 0.665, 1.521); force (1, -148, 229)
O13: at (1.485, 1.590, 1.068); force (-8, 65, -26)
C14: at (-0.471, 0.707, 2.181); force (292, -1249, 3221)
C15: at (-1.075, 2.087, 2.231); force (25, -27, 281)
F16: at (-1.255, 2.598, 1.012); force (10, -37, -5)
F17: at (-2.276, 2.027, 2.820); force (-12, 25, -33)
F18: at (-0.328, 2.939, 2.931); force (-17, 8, -36)
H19: at (2.514, 0.489, -0.869); force (-11, -22, -2)
H20: at (2.812, -1.168, -1.392); force (11, -14, -13)
H21: at (0.422, 1.480, -1.413); force (2, 7, 2)
H22: at (-1.951, 1.287, -2.089); force (5, -4, 0)
H23: at (-1.677, -2.975, -1.842); force (-5, -5, 2)
H24: at (0.694, -2.785, -1.167); force (4, 1, 2)
H25: at (-0.374, 0.244, 3.398); force (-300, 1444, -3765)
H26: at (-1.146, 0.053, 1.628); force (3, -82, 164)

Bond to hydrogen, length, relaxed length, force on H away from its neighbour:
C3–H19 1.088 1.088 -24
C3–H20 1.088 1.088 22
C5–H21 1.082 1.082 7
C6–H22 1.080 1.080 -6
C9–H23 1.080 1.080 6
C10–H24 1.083 1.083 2
C14–H25 1.306 1.087 -4044
C14–H26 1.090 1.090 -36